A molecule relaxed and distorted: calculated positions (Å); atoms in the order of the SMILES, hydrogens last

## CCOC(=S)C[SiH3]

0.172 eV higher:
{"atoms": ["C", "C", "O", "C", "S", "C", "Si", "H", "H", "H", "H", "H", "H", "H", "H", "H", "H"],
 "positions": [[1.883, 1.518, 1.465], [1.743, 0.505, 0.391], [0.453, -0.039, 0.489], [0.097, -0.964, -0.396], [0.994, -1.584, -1.586], [-1.362, -1.352, -0.152], [-2.489, -0.308, -1.215], [1.179, 2.338, 1.389], [2.86, 1.951, 1.438], [1.798, 1.039, 2.398], [2.492, -0.271, 0.439], [1.873, 0.945, -0.638], [-1.612, -1.237, 0.922], [-1.503, -2.378, -0.451], [-2.248, -0.545, -2.664], [-3.875, -0.639, -0.834], [-2.205, 1.149, -0.893]]}

Relaxed:
{"atoms": ["C", "C", "O", "C", "S", "C", "Si", "H", "H", "H", "H", "H", "H", "H", "H", "H", "H"],
 "positions": [[1.904, 1.513, 1.483], [1.758, 0.506, 0.371], [0.439, -0.053, 0.483], [0.069, -0.982, -0.397], [1.006, -1.572, -1.6], [-1.353, -1.369, -0.174], [-2.499, -0.297, -1.221], [1.159, 2.299, 1.393], [2.893, 1.966, 1.434], [1.792, 1.035, 2.454], [2.484, -0.303, 0.441], [1.857, 0.958, -0.616], [-1.615, -1.24, 0.876], [-1.501, -2.406, -0.468], [-2.259, -0.561, -2.649], [-3.896, -0.622, -0.879], [-2.242, 1.126, -0.93]]}